Isomers, computed (gas phase, 298.15 K)

**C15H14 (±3 kJ/mol)**

isomer,ΔH relative to the lowest isomer listed (kJ/mol)
C=Cc1cccc(Cc2ccccc2)c1,18.1
c1ccc(-c2ccc(C3CC3)cc2)cc1,40.8
C=Cc1ccc(Cc2ccccc2)cc1,18.2
C#Cc1ccc2cccc(C(C)C)c2c1,97.1
c1ccc(-c2cccc(C3CC3)c2)cc1,40.5
C#C[C@@H]1C=C[C@H](c2ccc(C)cc2)C=C1,225.2
C#Cc1cccc2ccc(C(C)C)cc12,88.8
C=Cc1cccc(-c2ccc(C)cc2)c1,0.0

**C15H22BrClN2O2S (±1.3 kJ/mol)**

isomer,ΔH relative to the lowest isomer listed (kJ/mol)
CN[C@H]1CC[C@@H](NS(=O)(=O)c2ccc(C(C)C)c(Cl)c2Br)C1,0.0
CN[C@H]1CC[C@H](NS(=O)(=O)c2ccc(C(C)C)c(Cl)c2Br)C1,16.5

**C10H9F3O2 (±3 kJ/mol)**

isomer,ΔH relative to the lowest isomer listed (kJ/mol)
O=C(CO)Cc1ccc(C(F)(F)F)cc1,50.5
O=C(CCc1ccccc1)OC(F)(F)F,0.0

**C10H17BBrF3N2O3S (±1.3 kJ/mol)**

isomer,ΔH relative to the lowest isomer listed (kJ/mol)
COB(O)[C@H]1N[C@H]2SC[C@H](Br)[C@@H]2[C@@H](CN)[C@H]1OC(F)(F)F,0.0
COB(O)[C@H]1N[C@H]2SC[C@H](Br)[C@@H]2[C@H](CN)[C@H]1OC(F)(F)F,9.0

**C10H13NO (±2 kJ/mol)**

isomer,ΔH relative to the lowest isomer listed (kJ/mol)
CN(C)/C=C/Oc1ccccc1,0.0
CC#Cc1cc(C(C)(C)C)on1,115.2

**C11H13ClN2O2 (±1.1 kJ/mol)**

isomer,ΔH relative to the lowest isomer listed (kJ/mol)
CO/C(Cc1ccc(Cl)cc1)=N/CC(N)=O,0.0
CO/C(Cc1ccc(Cl)cc1)=N\CC(N)=O,13.8

**C8H5ClN2O2S (±3 kJ/mol)**

isomer,ΔH relative to the lowest isomer listed (kJ/mol)
COc1nc2ncsc2c(Cl)c1C=O,0.0
COC(=O)c1cc(Cl)cc2snnc12,17.9

**C6H9BrO2 (±0.8 kJ/mol)**

isomer,ΔH relative to the lowest isomer listed (kJ/mol)
CC(=O)[C@H]1C[C@@H](Br)CO1,0.0
CC(=O)[C@H]1C[C@H](Br)CO1,4.0